# Bonds broken and formed, computed (isolated molecules, 298.15 K, bond dissociation enthalpies in kcal/mol, machine-learned potential, ±0.5 kcal/mol)

O=NCCc1ccccc1 + C → CCN=O + Cc1ccccc1; broken C-C in O=NCCc1ccccc1 48.2, C-H in C 104.7; formed C-C in CCN=O 61.2, C-H in Cc1ccccc1 89.5; ΔH 152.9 - 150.7 = 2.2 kcal/mol

O=NCCc1ccco1 + [H][H] → c1ccoc1 + CCN=O; broken C-C in O=NCCc1ccco1 110.9, H-H in [H][H] 104.1; formed C-H in c1ccoc1 119.9, C-H in CCN=O 101.1; ΔH 215.0 - 221.0 = -6.0 kcal/mol

C#CC(C)N=[N+]=[N-] + ClCl → Cl + C#CC(C)(Cl)N=[N+]=[N-]; broken H-C in C#CC(C)N=[N+]=[N-] 80.1, Cl-Cl in ClCl 57.8; formed H-Cl in Cl 103.0, C-Cl in C#CC(C)(Cl)N=[N+]=[N-] 63.9; ΔH 137.9 - 166.9 = -29.0 kcal/mol

C=CC(C)N=[N+]=[N-] + Br → CBr + C=CCN=[N+]=[N-]; broken C-C in C=CC(C)N=[N+]=[N-] 70.9, Br-H in Br 87.2; formed C-Br in CBr 70.2, C-H in C=CCN=[N+]=[N-] 79.3; ΔH 158.1 - 149.5 = 8.6 kcal/mol